Geometry (computed, gas phase, Å, at the energy minimum)

34
C14H18O2
C 0.8299 -0.8287 -2.1840
H 1.9267 -1.5046 -0.4564
C 0.0341 -2.0943 -2.3463
H -3.0715 3.3832 0.7199
C -0.8868 -0.4850 2.1514
O 1.4264 -1.1050 1.8652
H 1.8397 -3.3386 -2.6697
C 0.3824 -0.7537 1.3765
H 0.5047 -2.2698 -4.5016
C -0.6901 3.1823 3.1184
H -0.9643 -3.2148 -3.9905
C -1.1669 0.9969 2.2013
C 0.7625 -3.3840 -2.5957
O 0.1967 -0.5187 0.0702
C -2.3370 2.9466 1.3818
H -0.1380 3.8022 3.8106
C -0.0397 -2.7426 -3.6971
C -1.6310 3.7529 2.2677
H 1.6205 1.4969 -0.9370
H -1.7119 -1.0033 1.6653
C 1.3640 -0.6290 -0.7805
C -0.4602 1.8117 3.0850
H -0.8550 -2.1585 -1.7347
H 0.2720 1.3689 3.7480
H 0.2256 0.0416 -2.4534
C 2.2023 0.6235 -0.6430
C -2.1026 1.5763 1.3477
H 3.0782 0.5554 -1.2874
H -0.7483 -0.8878 3.1515
H 0.3770 -4.2872 -2.1488
H 1.6829 -0.8502 -2.8676
H -1.8139 4.8176 2.2958
H -2.6481 0.9504 0.6539
H 2.5395 0.7496 0.3830

Structure: C[C@H](CC1CC1)OC(=O)Cc1ccccc1

27
C9H15FO2
F 1.9905 -1.2896 2.9451
C 1.0428 -1.9663 -1.6868
C -1.7580 2.8569 0.0290
H 0.1694 1.2768 0.8562
H -2.5191 3.4289 -0.4959
H 1.5963 0.6730 -1.0941
H -2.2490 0.7188 0.6241
H -1.7653 3.1357 1.0815
H -0.3299 2.9866 -1.6228
H 0.6184 -1.8530 -2.6836
O -0.4045 -2.9662 0.9816
O 0.9256 -1.1833 0.5972
H 2.1071 -1.7387 -1.7353
H 0.3995 3.5570 -0.1079
C 1.0785 -2.2827 2.6940
C 0.3502 -1.0231 -0.7288
C -1.7611 1.3218 -0.1391
H 1.5736 -3.2495 2.7695
C 0.5289 0.4369 -1.0871
H -0.7086 -1.2719 -0.6537
C -0.2150 1.3722 -0.1604
C 0.4471 -2.1840 1.3230
C -0.3219 2.8660 -0.5385
H 0.9102 -2.9992 -1.3732
H -2.1477 1.0365 -1.1196
H 0.1608 0.5727 -2.1080
H 0.2813 -2.2322 3.4336

Structure: C[C@H](CC1CCC1)OC(=O)CF